Effects of one substituent, calculated (gas phase, 298.15 K, ±0.02 eV)

**Bond dissociation enthalpy**

substituent	molecule	product	bond dissociation enthalpy (eV)
H	CSC(C)OC(C)=O	C[CH]SC + CC([O])=O	3.587
4-aminophenyl	CSC(Cc1ccc(N)cc1)OC(C)=O	CS[CH]Cc1ccc(N)cc1 + CC([O])=O	3.641
4-fluorophenyl	CSC(Cc1ccc(F)cc1)OC(C)=O	CS[CH]Cc1ccc(F)cc1 + CC([O])=O	3.620
isopropyl	CSC(CC(C)C)OC(C)=O	CS[CH]CC(C)C + CC([O])=O	3.612
silyl	CSC(C[SiH3])OC(C)=O	CS[CH]C[SiH3] + CC([O])=O	3.543
phenoxy	CSC(COc1ccccc1)OC(C)=O	CS[CH]COc1ccccc1 + CC([O])=O	3.550

substituent	molecule	product	bond dissociation enthalpy (eV)
dimethylamino	CN(C)c1cccc(Br)n1	CN(C)c1c[c]cc(Br)n1 + [H]	4.857
H	Brc1ccccn1	Brc1c[c]ccn1 + [H]	4.873
vinyl	C=Cc1cccc(Br)n1	C=Cc1c[c]cc(Br)n1 + [H]	4.875
formyl	O=Cc1cccc(Br)n1	O=Cc1c[c]cc(Br)n1 + [H]	4.886
aminomethyl	NCc1cccc(Br)n1	NCc1c[c]cc(Br)n1 + [H]	4.857
bromo	Brc1cccc(Br)n1	Brc1c[c]cc(Br)n1 + [H]	4.887
methoxy	COc1cccc(Br)n1	COc1c[c]cc(Br)n1 + [H]	4.885
fluoro	Fc1cccc(Br)n1	Fc1c[c]cc(Br)n1 + [H]	4.909

**Deprotonation enthalpy**

substituent	molecule	product	deprotonation enthalpy (eV)
methoxycarbonyl	COC(=O)C(C)NC(=O)c1ccccc1	COC(=O)[C-](C)NC(=O)c1ccccc1	15.629
carbamoyl	CC(NC(=O)c1ccccc1)C(N)=O	C[C-](NC(=O)c1ccccc1)C(N)=O	15.779
nitro	CC(NC(=O)c1ccccc1)[N+](=O)[O-]	C[C-](NC(=O)c1ccccc1)[N+](=O)[O-]	14.932
cyano	CC(C#N)NC(=O)c1ccccc1	C[C-](C#N)NC(=O)c1ccccc1	15.690
formyl	CC(C=O)NC(=O)c1ccccc1	C[C-](C=O)NC(=O)c1ccccc1	15.181
acetyl	CC(=O)C(C)NC(=O)c1ccccc1	CC(=O)[C-](C)NC(=O)c1ccccc1	15.371
carboxy	CC(NC(=O)c1ccccc1)C(=O)O	C[C-](NC(=O)c1ccccc1)C(=O)O	15.493
methylsulfonyl	CC(NC(=O)c1ccccc1)S(C)(=O)=O	C[C-](NC(=O)c1ccccc1)S(C)(=O)=O	15.758